# Bond strengths, computed (gas phase, 298.15 K, ±0.02 eV)

## CC(=O)c1cccc(C(=O)OCS(C)(=O)=O)c1

{"bond": "C-C", "radicals_formed": "[CH3] + CS(=O)(=O)COC(=O)c1cccc([C]=O)c1", "bond_dissociation_enthalpy_ev": 3.736}
{"bond": "C-C", "radicals_formed": "C[C]=O + CS(=O)(=O)COC(=O)c1c[c]ccc1", "bond_dissociation_enthalpy_ev": 4.253}
{"bond": "C-C", "radicals_formed": "CC(=O)c1c[c]ccc1 + CS(=O)(=O)CO[C]=O", "bond_dissociation_enthalpy_ev": 4.742}
{"bond": "C-O", "radicals_formed": "CC(=O)c1cccc([C]=O)c1 + CS(=O)(=O)C[O]", "bond_dissociation_enthalpy_ev": 4.359}
{"bond": "C-O", "radicals_formed": "CC(=O)c1cccc(C([O])=O)c1 + [CH2]S(C)(=O)=O", "bond_dissociation_enthalpy_ev": 3.821}
{"bond": "C-S", "radicals_formed": "[CH2]OC(=O)c1cccc(C(C)=O)c1 + C[S](=O)=O", "bond_dissociation_enthalpy_ev": 2.900}
{"bond": "C-S", "radicals_formed": "CC(=O)c1cccc(C(=O)OC[S](=O)=O)c1 + [CH3]", "bond_dissociation_enthalpy_ev": 3.130}
{"bond": "C-H", "radicals_formed": "[CH2]C(=O)c1cccc(C(=O)OCS(C)(=O)=O)c1 + [H]", "bond_dissociation_enthalpy_ev": 4.193}
{"bond": "C-H", "radicals_formed": "CC(=O)c1[c]ccc(C(=O)OCS(C)(=O)=O)c1 + [H]", "bond_dissociation_enthalpy_ev": 4.894}
{"bond": "C-H", "radicals_formed": "CC(=O)c1c[c]cc(C(=O)OCS(C)(=O)=O)c1 + [H]", "bond_dissociation_enthalpy_ev": 4.913}
{"bond": "C-H", "radicals_formed": "CC(=O)c1cc[c]c(C(=O)OCS(C)(=O)=O)c1 + [H]", "bond_dissociation_enthalpy_ev": 4.960}
{"bond": "C-H", "radicals_formed": "CC(=O)c1cccc(C(=O)O[CH]S(C)(=O)=O)c1 + [H]", "bond_dissociation_enthalpy_ev": 4.291}
{"bond": "C-H", "radicals_formed": "[CH2]S(=O)(=O)COC(=O)c1cccc(C(C)=O)c1 + [H]", "bond_dissociation_enthalpy_ev": 4.528}
{"bond": "C-H", "radicals_formed": "CC(=O)c1[c]c(C(=O)OCS(C)(=O)=O)ccc1 + [H]", "bond_dissociation_enthalpy_ev": 4.911}

## CC(=O)C=CP

{"bond": "C-C", "radicals_formed": "[CH3] + O=[C]C=CP", "bond_dissociation_enthalpy_ev": 3.689}
{"bond": "C-C", "radicals_formed": "C[C]=O + [CH]=CP", "bond_dissociation_enthalpy_ev": 4.113}
{"bond": "C-P", "radicals_formed": "[CH]=CC(C)=O + [PH2]", "bond_dissociation_enthalpy_ev": 3.558}
{"bond": "C-H", "radicals_formed": "[CH2]C(=O)C=CP + [H]", "bond_dissociation_enthalpy_ev": 4.190}
{"bond": "C-H", "radicals_formed": "CC(=O)[C]=CP + [H]", "bond_dissociation_enthalpy_ev": 4.679}
{"bond": "C-H", "radicals_formed": "CC(=O)C=[C]P + [H]", "bond_dissociation_enthalpy_ev": 4.525}
{"bond": "P-H", "radicals_formed": "CC(=O)C=C[PH] + [H]", "bond_dissociation_enthalpy_ev": 3.322}

## CC(C)CN(C)C(=O)CF

{"bond": "C-C", "radicals_formed": "[CH3] + C[CH]CN(C)C(=O)CF", "bond_dissociation_enthalpy_ev": 3.866}
{"bond": "C-C", "radicals_formed": "C[CH]C + [CH2]N(C)C(=O)CF", "bond_dissociation_enthalpy_ev": 3.538}
{"bond": "C-N", "radicals_formed": "[CH2]C(C)C + C[N]C(=O)CF", "bond_dissociation_enthalpy_ev": 3.948}
{"bond": "C-N", "radicals_formed": "CC(C)C[N]C(=O)CF + [CH3]", "bond_dissociation_enthalpy_ev": 3.858}
{"bond": "C-N", "radicals_formed": "C[N]CC(C)C + O=[C]CF", "bond_dissociation_enthalpy_ev": 3.945}
{"bond": "C-C", "radicals_formed": "CC(C)CN(C)[C]=O + [CH2]F", "bond_dissociation_enthalpy_ev": 3.624}
{"bond": "C-F", "radicals_formed": "[CH2]C(=O)N(C)CC(C)C + [F]", "bond_dissociation_enthalpy_ev": 4.593}
{"bond": "C-H", "radicals_formed": "[CH2]C(C)CN(C)C(=O)CF + [H]", "bond_dissociation_enthalpy_ev": 4.428}
{"bond": "C-H", "radicals_formed": "C[C](C)CN(C)C(=O)CF + [H]", "bond_dissociation_enthalpy_ev": 4.201}
{"bond": "C-H", "radicals_formed": "CC(C)[CH]N(C)C(=O)CF + [H]", "bond_dissociation_enthalpy_ev": 4.109}
{"bond": "C-H", "radicals_formed": "[CH2]N(CC(C)C)C(=O)CF + [H]", "bond_dissociation_enthalpy_ev": 4.036}
{"bond": "C-H", "radicals_formed": "CC(C)CN(C)C(=O)[CH]F + [H]", "bond_dissociation_enthalpy_ev": 4.118}